# Enthalpies of homolysis of CN(C)c1nc(C=O)co1 (calculated, gas phase, 298.15 K, ±0.5 kcal/mol)

bond: radicals formed; enthalpy of homolysis (kcal/mol)
- C-H: CN(C)c1nc(C=O)[c]o1 + [H] (hydrogen atom); 122.4
- C-N: C[N]C + O=Cc1co[c]n1; 109.4
- C-C: CN(C)c1n[c]co1 + [CH]=O (formyl radical); 104.7
- C-H: [CH2]N(C)c1nc(C=O)co1 + [H] (hydrogen atom); 93.6
- C-H: CN(C)c1nc([C]=O)co1 + [H] (hydrogen atom); 91.4
- C-N: [CH3] (methyl radical) + C[N]c1nc(C=O)co1; 71.8